Bond dissociation enthalpies, computed (gas phase, 298.15 K, ±0.5 kcal/mol)

NCC(O)S:

bond,radicals formed,bond dissociation enthalpy (kcal/mol)
C-N,[NH2] + [CH2]C(O)S,87.5
C-C,[CH2]N + O[CH]S,79.4
C-O,NC[CH]S + [OH],91.6
C-S,NC[CH]O + [SH],71.4
N-H,[NH]CC(O)S + [H],101.4
C-H,N[CH]C(O)S + [H],91.4
C-H,NC[C](O)S + [H],92.3
O-H,NCC([O])S + [H],103.9
S-H,NCC(O)[S] + [H],88.7

Nc1ccc(C(O)CC=O)cc1:

bond,radicals formed,bond dissociation enthalpy (kcal/mol)
C-N,[NH2] + O=CCC(O)c1cc[c]cc1,104.1
C-C,Nc1cc[c]cc1 + O=CC[CH]O,99.8
C-O,Nc1ccc([CH]CC=O)cc1 + [OH],84.3
C-C,Nc1ccc([CH]O)cc1 + [CH2]C=O,70.0
C-C,[CH2]C(O)c1ccc(N)cc1 + [CH]=O,86.1
N-H,[NH]c1ccc(C(O)CC=O)cc1 + [H],90.5
C-H,Nc1[c]cc(C(O)CC=O)cc1 + [H],113.2
C-H,Nc1c[c]c(C(O)CC=O)cc1 + [H],112.0
C-H,Nc1ccc([C](O)CC=O)cc1 + [H],83.8
O-H,Nc1ccc(C([O])CC=O)cc1 + [H],108.4
C-H,Nc1ccc(C(O)[CH]C=O)cc1 + [H],92.9
C-H,Nc1ccc(C(O)C[C]=O)cc1 + [H],89.7